Effects of one substituent (computed, isolated molecules, 298.15 K, ±3 kJ/mol):

Bond dissociation enthalpy

substituent: molecule, product, bond dissociation enthalpy (kJ/mol)
methoxycarbonyl: COC(=O)c1cccc(CCS(C)(=O)=O)c1, COC(=O)c1cc[c]c(CCS(C)(=O)=O)c1 + [H], 471
acetyl: CC(=O)c1cccc(CCS(C)(=O)=O)c1, CC(=O)c1cc[c]c(CCS(C)(=O)=O)c1 + [H], 471
isopropyl: CC(C)c1cccc(CCS(C)(=O)=O)c1, CC(C)c1cc[c]c(CCS(C)(=O)=O)c1 + [H], 471
phenyl: CS(=O)(=O)CCc1cccc(-c2ccccc2)c1, CS(=O)(=O)CCc1[c]ccc(-c2ccccc2)c1 + [H], 472
trifluoromethyl: CS(=O)(=O)CCc1cccc(C(F)(F)F)c1, CS(=O)(=O)CCc1[c]ccc(C(F)(F)F)c1 + [H], 473
acetoxy: CC(=O)Oc1cccc(CCS(C)(=O)=O)c1, CC(=O)Oc1cc[c]c(CCS(C)(=O)=O)c1 + [H], 474
acetamido: CC(=O)Nc1cccc(CCS(C)(=O)=O)c1, CC(=O)Nc1cc[c]c(CCS(C)(=O)=O)c1 + [H], 474
methoxy: COc1cccc(CCS(C)(=O)=O)c1, COc1cc[c]c(CCS(C)(=O)=O)c1 + [H], 475

H: c1ccc(-c2ccncn2)cc1, [c]1cncnc1-c1ccccc1 + [H], 471
ethyl: CCc1nccc(-c2ccccc2)n1, CCc1nc[c]c(-c2ccccc2)n1 + [H], 473
tert-butyl: CC(C)(C)c1nccc(-c2ccccc2)n1, CC(C)(C)c1nc[c]c(-c2ccccc2)n1 + [H], 473
ethynyl: C#Cc1nccc(-c2ccccc2)n1, C#Cc1nc[c]c(-c2ccccc2)n1 + [H], 474
trifluoromethyl: FC(F)(F)c1nccc(-c2ccccc2)n1, FC(F)(F)c1nc[c]c(-c2ccccc2)n1 + [H], 475
methylthio: CSc1nccc(-c2ccccc2)n1, CSc1nc[c]c(-c2ccccc2)n1 + [H], 475
acetamido: CC(=O)Nc1nccc(-c2ccccc2)n1, CC(=O)Nc1nc[c]c(-c2ccccc2)n1 + [H], 479
hydroxy: Oc1nccc(-c2ccccc2)n1, Oc1nc[c]c(-c2ccccc2)n1 + [H], 479

Loss of hydrogen from the alcohol

substituent: molecule, product, reaction enthalpy (kJ/mol)
dimethylamino: CN(C)C(O)C(=O)OCCN, CN(C)C(=O)C(=O)OCCN + [H][H], 30
cyclopropyl: NCCOC(=O)C(O)C1CC1, NCCOC(=O)C(=O)C1CC1 + [H][H], 77
ethyl: CCC(O)C(=O)OCCN, CCC(=O)C(=O)OCCN + [H][H], 87
phenyl: NCCOC(=O)C(O)c1ccccc1, NCCOC(=O)C(=O)c1ccccc1 + [H][H], 88
aminomethyl: NCCOC(=O)C(O)CN, NCCOC(=O)C(=O)CN + [H][H], 93
benzyl: NCCOC(=O)C(O)Cc1ccccc1, NCCOC(=O)C(=O)Cc1ccccc1 + [H][H], 96
H: NCCOC(=O)CO, NCCOC(=O)C=O + [H][H], 107
carbamoyl: NCCOC(=O)C(O)C(N)=O, NCCOC(=O)C(=O)C(N)=O + [H][H], 114